Enthalpies of isomers, calculated (gas phase, 298.15 K)

C11H18O3 (±1 kJ/mol)

isomer	enthalpy above the lowest of these (kJ/mol)
COC(=O)[C@@H]1CC[C@H](CC(C)=O)CC1	1.1
COC(=O)[C@@H]1CC[C@@H](CC(C)=O)CC1	0.0

C14H13N5O2 (±1.3 kJ/mol)

isomer	enthalpy above the lowest of these (kJ/mol)
N/C(=N/O)c1cn[nH]c1OCc1cncc2ccccc12	23.8
N/C(=N\O)c1cn[nH]c1OCc1cncc2ccccc12	0.0

C11H23NO2S (±1 kJ/mol)

isomer	enthalpy above the lowest of these (kJ/mol)
N[C@H]1CCS[C@H](CCO)[C@@H](CCCO)C1	12.1
N[C@H]1CCS[C@@H](CCO)[C@@H](CCCO)C1	11.1
N[C@H]1CCS[C@H](CCO)[C@H](CCCO)C1	9.3
N[C@H]1CCS[C@@H](CCO)[C@H](CCCO)C1	0.0

C2H3BrFN (±1 kJ/mol)

isomer	enthalpy above the lowest of these (kJ/mol)
F[C@H]1N[C@@H]1Br	106.4
N=C(F)CBr	0.0

C7H13FO2S (±0.9 kJ/mol)

isomer	enthalpy above the lowest of these (kJ/mol)
CS(=O)(=O)[C@H]1CCCC[C@H]1F	1.7
CS(=O)(=O)[C@H]1CCCC[C@@H]1F	0.0

C5H9F2NO (±0.8 kJ/mol)

isomer	enthalpy above the lowest of these (kJ/mol)
CCC/C(=N/O)C(F)F	11.8
CCC/C(=N\O)C(F)F	0.0

C7H7NO2 (±1.9 kJ/mol)

isomer	enthalpy above the lowest of these (kJ/mol)
C#CCC=C=CC[N+](=O)[O-]	417.1
C#CC[C@](O)(C#N)[C@@H]1CO1	157.3
C#CCCC(=O)[C@H](O)C#N	55.5
C#C[C@H](O)CC(=O)CC#N	50.0
C#CCC(=O)C[C@H](O)C#N	48.2
CC#CCC(=O)[C@H](O)C#N	42.4
C=CC(=O)/C=C\[C@H](O)C#N	3.7
COC(=O)CC=C=CC#N	0.0

C9H12O2 (±0.9 kJ/mol)

isomer	enthalpy above the lowest of these (kJ/mol)
C=C[C@H](O)/C=C\C(=O)C1CC1	3.9
C=C[C@H](O)/C=C/C(=O)C1CC1	0.0